Calculated conformers of c1ccc(NC[C@@H]2CCCC[C@@H]3COC[C@H]32)cc1 (isolated molecules, atoms numbered as in the SMILES, hydrogens last, ±0.4 kJ/mol)

{"conformer": "1", "shape": "C3-C4-N5-C6 -164°; C4-N5-C6-C7 -180°; N5-C6-C7-C8 -178°", "delta_e_kj_per_mol": 0.00}
{"conformer": "2", "shape": "C3-C4-N5-C6 -146°; C4-N5-C6-C7 80°; N5-C6-C7-C8 57°", "delta_e_kj_per_mol": 0.18}
{"conformer": "3", "shape": "C3-C4-N5-C6 -164°; C4-N5-C6-C7 169°; N5-C6-C7-C8 -73°", "delta_e_kj_per_mol": 2.04}
{"conformer": "4", "shape": "C3-C4-N5-C6 168°; C4-N5-C6-C7 87°; N5-C6-C7-C8 -180°", "delta_e_kj_per_mol": 2.28}
{"conformer": "5", "shape": "C3-C4-N5-C6 169°; C4-N5-C6-C7 86°; N5-C6-C7-C8 -164°", "delta_e_kj_per_mol": 4.67}